Computed forces (±0.009 eV/Å), one bond to hydrogen stretched or pressed. Atoms in the order of the SMILES, hydrogens last

molecule	bond	relaxed length (Å)	length (Å)	force on H, away from its neighbour (eV/Å)	energy above the relaxed shape (eV)
NCC/C=C/c1ccc(C(F)(F)F)cc1	N1–H16	1.01	0.93	4.62	0.17
NC[C@H]1C[C@@H]1CCO	C6–H18	1.09	1.41	-4.36	0.97
O=[N+]([O-])c1ccc(/C=C/B(O)O)cc1	C5–H15	1.08	1.18	-2.85	0.17
C#CCc1cc(C2CCC2)n[nH]1	C8–H18	1.09	1.01	3.72	0.15
N#Cc1ccc(/C=C\[C@H]2C[C@H]2CO)cc1	C10–H22	1.08	0.96	6.69	0.38
Fc1ccc(-c2cc(-c3ccco3)[nH]n2)cc1	C12–H23	1.07	1.18	-2.94	0.18